Deprotonation enthalpies of O=C1CC(=O)N(OC(F)(F)F)C(=O)N1, computed (gas phase, 298.15 K, machine-learned potential, ±0.6 kcal/mol)

| ion formed | atom | deprotonation enthalpy (kcal/mol) |
| --- | --- | --- |
| O=c1[cH-]c(=O)n(OC(F)(F)F)c(=O)[nH]1 | C | 317.6 |
| O=C1CC(=O)N(OC(F)(F)F)C(=O)[N-]1 | N | 324.7 |